**Calculated conformers of CS(=O)(=O)c1cc(Cl)co1 (gas phase, atoms numbered as in the SMILES, hydrogens last, from a machine-learned potential, ±0.4 kJ/mol)**

conformer: shape; ΔE (kJ/mol)
1: C1-S2-C5-C6 -112°; 0.00
2: C1-S2-C5-C6 180°; 14.25